Vibrations of O[C@H](COc1cc(F)ccn1)[C@H]1C[C@@H]2CSCC[C@@H]2C1, C15H20FNO2S, calculated (gas phase, harmonic)

Harmonic vibrations (cm^-1): 11, 34, 44, 56, 72, 112, 145, 169, 185, 222, 236, 255, 278, 290, 297, 325, 350, 385, 414, 446, 460, 471, 505, 527, 531, 598, 623, 631, 648, 663, 682, 701, 736, 750, 776, 799, 813, 820, 869, 870, 882, 910, 927, 951, 956, 973, 982, 1014, 1018, 1027, 1046, 1048, 1074, 1086, 1098, 1109, 1112, 1121, 1148, 1162, 1190, 1190, 1205, 1222, 1251, 1277, 1282, 1288, 1291, 1297, 1310, 1314, 1321, 1323, 1335, 1349, 1353, 1358, 1379, 1389, 1394, 1405, 1410, 1462, 1466, 1473, 1484, 1490, 1495, 1498, 1504, 1527, 1631, 1664, 2961, 3003, 3025, 3027, 3031, 3033, 3037, 3041, 3046, 3066, 3075, 3090, 3092, 3105, 3111, 3137, 3194, 3239, 3239, 3625
Zero-point energy: 210.8 kcal/mol
Entropy at 298.15 K (vibrations below 60 cm^-1 counted as 60): 566.9 J/(mol K)
Rotational constants (GHz): 1.054, 0.103, 0.097